Enthalpies of isomers, calculated (gas phase, 298.15 K)

**C11H11ClOS (±0.6 kcal/mol)**

isomer	relative enthalpy (kcal/mol)
C=CCSC(=O)Cc1ccc(Cl)cc1	0.0
C=CCOC(=S)Cc1ccc(Cl)cc1	13.5
C=C[C@H](S)O/C=C\c1ccc(Cl)cc1	25.1
C=C[C@H](O/C=C\S)c1ccc(Cl)cc1	26.2

**C9H14O2 (±0.2 kcal/mol)**

isomer	relative enthalpy (kcal/mol)
C=C(/C=C/C(=O)OC)C(C)C	0.0
C=C(/C=C\C(=O)OC)C(C)C	6.3

**C6H9F3 (±0.19 kcal/mol)**

isomer	relative enthalpy (kcal/mol)
FC[C@H]1CC[C@@H]1C(F)F	0.0
FC[C@H]1CC[C@H]1C(F)F	1.5

**C4H6N4 (±0.4 kcal/mol)**

isomer	relative enthalpy (kcal/mol)
NNc1cnccn1	0.0
NCc1nccnn1	5.3
NNc1ccnnc1	21.6

**C7H9NO3 (±0.5 kcal/mol)**

isomer	relative enthalpy (kcal/mol)
CC(C)c1cc(C(=O)O)on1	0.0
CCc1cc(OC(C)=O)no1	8.4
CCc1cc(C(=O)OC)on1	11.0

**C7H14N2O (±0.2 kcal/mol)**

isomer	relative enthalpy (kcal/mol)
CC(C)C/C=N/CC(N)=O	0.0
CC(C)C/C=N\CC(N)=O	2.2

**C3H6BNO5 (±0.2 kcal/mol)**

isomer	relative enthalpy (kcal/mol)
O=[N+]([O-])CO/C=C\B(O)O	0.0
O=[N+]([O-])CO/C=C/B(O)O	0.3

**C12H10N2O3 (±0.7 kcal/mol)**

isomer	relative enthalpy (kcal/mol)
N#Cc1ccc([C@H](O)/C=C/C(=O)C(N)=O)cc1	0.0
COC(=O)[C@](O)(C#N)Cc1ccc(C#N)cc1	0.8
N#CCCC(=O)/C=C/c1ccc([N+](=O)[O-])cc1	66.0
N#CC/C=C/C(=O)Cc1ccc([N+](=O)[O-])cc1	69.6
C=CO[C@H](/C=C/c1ccc(C#N)cc1)[N+](=O)[O-]	89.3
CC#C[C@](O)(C#N)Cc1ccc([N+](=O)[O-])cc1	98.9